## Vibrations, calculated (gas phase, harmonic)

### CSC/C=C/CC(=O)N=[N+]=[N-], C6H9N3OS

Frequencies (harmonic, cm-1): 29, 31, 58, 94, 105, 135, 158, 186, 218, 265, 308, 329, 392, 503, 522, 561, 601, 688, 733, 764, 841, 864, 912, 942, 979, 986, 1002, 1084, 1088, 1117, 1178, 1220, 1237, 1254, 1331, 1334, 1360, 1385, 1456, 1467, 1476, 1495, 1726, 1770, 2213, 3041, 3045, 3051, 3090, 3110, 3131, 3148, 3149, 3158
Zero-point energy: 4.111 eV
Entropy at 298.15 K (vibrations below 60 cm^-1 counted as 60): 470.7 J/(mol K)
Rotational constants (GHz): 2.265, 0.364, 0.325

### CC(C)(C)CC(=O)CCO, C8H16O2

Frequencies (harmonic, cm-1): 41, 48, 101, 156, 189, 226, 250, 263, 291, 303, 314, 357, 395, 405, 416, 466, 521, 525, 691, 740, 780, 877, 921, 938, 953, 956, 966, 970, 1032, 1060, 1074, 1100, 1117, 1193, 1211, 1250, 1260, 1276, 1315, 1347, 1397, 1403, 1406, 1408, 1428, 1434, 1446, 1480, 1487, 1492, 1494, 1510, 1511, 1517, 1524, 1750, 3022, 3025, 3029, 3033, 3035, 3038, 3077, 3093, 3098, 3102, 3103, 3104, 3108, 3109, 3130, 3805
Zero-point energy: 6.316 eV
Entropy at 298.15 K (vibrations below 60 cm^-1 counted as 60): 442.8 J/(mol K)
Rotational constants (GHz): 2.469, 0.704, 0.694